Calculated positions (Å), a relaxed molecule. Atoms in the order of the SMILES, hydrogens last

N#CC[C@H](CC=O)C(N)=O

{"atoms": ["N", "C", "C", "C", "C", "C", "O", "C", "N", "O", "H", "H", "H", "H", "H", "H", "H", "H"],
 "positions": [[1.973, 2.512, 1.741], [0.956, 2.006, 1.528], [-0.304, 1.336, 1.21], [-0.064, 0.052, 0.41], [0.67, 0.346, -0.899], [1.351, -0.838, -1.521], [1.334, -1.96, -1.068], [-1.425, -0.586, 0.133], [-1.404, -1.924, -0.051], [-2.441, 0.083, 0.091], [-0.829, 1.109, 2.135], [-0.941, 2.012, 0.642], [0.545, -0.636, 0.998], [-0.004, 0.783, -1.642], [1.453, 1.093, -0.735], [1.911, -0.626, -2.446], [-0.525, -2.397, -0.182], [-2.257, -2.366, -0.342]]}